# Tautomeric equilibria (calculated, isolated molecules, 298.15 K, ±0.6 kcal/mol)

| tautomer A | tautomer B | ΔH (A to B) (kcal/mol) | ΔG (A to B) (kcal/mol) | B at equilibrium (%) |
| --- | --- | --- | --- | --- |
| N=C(O)c1cccc(C(=O)CN)c1 | NCC(=O)c1cccc(C(N)=O)c1 | -11.7 | -12.1 | >99 |
| N=CC(O)c1cccc(C(N)=O)c1 | NCC(=O)c1cccc(C(N)=O)c1 | -8.5 | -9.4 | >99 |
| N=C(O)c1cccc(C(O)=CN)c1 | NCC(=O)c1cccc(C(N)=O)c1 | -18.0 | -18.9 | >99 |
| NC=C(O)c1cccc(C(N)=O)c1 | NCC(=O)c1cccc(C(N)=O)c1 | -6.4 | -7.0 | >99 |
| N=CC(O)c1cccc(C2CC2)c1 | NCC(=O)c1cccc(C2CC2)c1 | -9.4 | -10.2 | >99 |
| NC=C(O)c1cccc(C2CC2)c1 | NCC(=O)c1cccc(C2CC2)c1 | -7.4 | -8.0 | >99 |
| N=CC(O)c1cccc(C=O)c1 | NCC(=O)c1cccc(C=O)c1 | -8.2 | -9.1 | >99 |
| NC=C(O)c1cccc(C=O)c1 | NCC(=O)c1cccc(C=O)c1 | -6.0 | -6.6 | >99 |
| NC=C(O)c1cccc(CN)c1 | NCC(=O)c1cccc(CN)c1 | -7.1 | -7.9 | >99 |
| N=CC(O)c1cccc(CN)c1 | NCC(=O)c1cccc(CN)c1 | -9.1 | -10.0 | >99 |
| N=CC(O)c1cccc(F)c1 | NCC(=O)c1cccc(F)c1 | -8.6 | -9.4 | >99 |
| NC=C(O)c1cccc(F)c1 | NCC(=O)c1cccc(F)c1 | -6.3 | -6.9 | >99 |
| NC=C(O)c1cccc(N)c1 | NCC(=O)c1cccc(N)c1 | -7.7 | -8.2 | >99 |
| N=CC(O)c1cccc(N)c1 | NCC(=O)c1cccc(N)c1 | -9.0 | -9.8 | >99 |
| NCC(=O)C1=CC=CC(=S)C1 | NCC(=O)c1cccc(S)c1 | -24.2 | -24.0 | >99 |
| N=CC(O)C1=CC=CC(=S)C1 | NCC(=O)c1cccc(S)c1 | -32.4 | -33.2 | >99 |
| N=CC(=O)C1=CCC=C(S)C1 | NCC(=O)c1cccc(S)c1 | -28.3 | -28.3 | >99 |
| N=CC(O)c1cccc([N+](=O)[O-])c1 | NCC(=O)c1cccc([N+](=O)[O-])c1 | -7.8 | -8.7 | >99 |
| NC=C(O)c1cccc([N+](=O)[O-])c1 | NCC(=O)c1cccc([N+](=O)[O-])c1 | -5.4 | -5.9 | >99 |
| NCC=C(O)c1cccc(C(F)(F)F)c1 | NCCC(=O)c1cccc(C(F)(F)F)c1 | -6.5 | -6.9 | >99 |
| N=C(O)c1cccc(C(O)=CCN)c1 | NCCC(=O)c1cccc(C(N)=O)c1 | -18.3 | -19.0 | >99 |
| NCC=C(O)c1cccc(C(N)=O)c1 | NCCC(=O)c1cccc(C(N)=O)c1 | -6.9 | -7.2 | >99 |
| N=C(O)c1cccc(C(=O)CCN)c1 | NCCC(=O)c1cccc(C(N)=O)c1 | -12.8 | -12.8 | >99 |
| NCC=C(O)c1cccc(C2CC2)c1 | NCCC(=O)c1cccc(C2CC2)c1 | -6.7 | -7.2 | >99 |
| NCC=C(O)c1cccc(C=O)c1 | NCCC(=O)c1cccc(C=O)c1 | -6.5 | -6.9 | >99 |